**Geometry and vibrations (calculated, isolated molecules, Å, at the energy minimum)**

CN(C)c1ccnnc1, C6H9N3

Harmonic vibrations (cm^-1): 86, 113, 149, 172, 259, 277, 398, 401, 473, 532, 557, 670, 759, 785, 839, 906, 972, 982, 1024, 1058, 1088, 1128, 1139, 1158, 1209, 1213, 1290, 1328, 1401, 1424, 1454, 1484, 1497, 1498, 1515, 1517, 1540, 1589, 1632, 2999, 3007, 3090, 3098, 3142, 3150, 3185, 3209, 3225
Zero-point energy: 93.8 kcal/mol
Entropy at 298.15 K (vibrations below 60 cm^-1 counted as 60): 376.9 J/(mol K)
Rotational constants (GHz): 3.687, 1.247, 0.946

18
CN(C)c1ccnnc1 C6H9N3
N 1.8854 1.7356 1.1653
H -0.7599 -2.2776 -0.4134
H -0.0965 2.1124 1.0217
N 2.9188 0.9155 0.9675
N -0.9632 -0.2262 -0.0452
H -2.0519 1.2932 0.9058
C 0.6599 1.3677 0.8242
C 2.6716 -0.2647 0.4055
H 1.3167 -1.6871 -0.4411
C -1.9793 0.8075 -0.0649
H 3.5436 -0.8868 0.2547
C -1.1809 -1.3888 -0.8804
H -0.7372 -1.2766 -1.8756
H -2.2496 -1.5455 -0.9907
C 0.3287 0.1210 0.2477
H -1.7852 1.5722 -0.8237
C 1.4177 -0.7164 0.0178
H -2.9389 0.3447 -0.2752

CN(C)c1ccnnc1/C=N/[C@H]1CCCc2cscc21, C15H18N4S

Harmonic vibrations (cm^-1): 11, 32, 45, 75, 85, 108, 131, 154, 166, 201, 222, 238, 247, 280, 298, 306, 329, 353, 386, 406, 439, 448, 480, 498, 517, 524, 572, 590, 608, 632, 681, 690, 719, 746, 788, 791, 806, 844, 864, 873, 885, 898, 911, 952, 975, 980, 994, 1004, 1068, 1085, 1093, 1107, 1111, 1125, 1140, 1142, 1159, 1166, 1195, 1197, 1206, 1212, 1225, 1257, 1279, 1290, 1319, 1348, 1353, 1361, 1377, 1378, 1405, 1416, 1429, 1453, 1464, 1483, 1490, 1491, 1495, 1497, 1504, 1506, 1510, 1536, 1578, 1586, 1616, 1692, 2942, 2985, 3015, 3022, 3029, 3033, 3041, 3079, 3085, 3089, 3094, 3104, 3138, 3170, 3188, 3224, 3238, 3245
Zero-point energy: 195.6 kcal/mol
Entropy at 298.15 K (vibrations below 60 cm^-1 counted as 60): 571.5 J/(mol K)
Rotational constants (GHz): 0.535, 0.169, 0.156

38
CN(C)c1ccnnc1/C=N/[C@H]1CCCc2cscc21 C15H18N4S
C 1.0764 1.9801 1.8855
N 0.6126 0.8565 2.5102
C -1.5929 -3.1081 -2.5503
C -2.1601 -1.7188 -2.4505
S -3.7218 0.3084 -2.4500
H -1.9872 -3.7127 -1.7286
H 0.3092 -4.1022 -2.3461
H 1.7568 -0.7337 3.2172
H -4.2167 -1.9608 -3.1914
C -0.0690 -3.0858 -2.4552
H -1.9163 -3.5849 -3.4760
C 1.7626 4.2710 1.8699
H 2.0098 -0.3495 1.5133
H 1.4599 -2.3146 -1.1212
C -1.4047 -0.6243 -1.9274
H 0.6618 -0.4120 -2.3883
N 2.0108 3.0939 -0.0543
H -1.8110 1.4952 -1.5074
C 1.1901 3.2056 2.5437
H 1.9047 5.2215 2.3661
H -0.4888 0.0666 4.0651
H 0.5371 -1.1841 1.9958
H -0.6951 1.8016 3.8395
N 2.2094 4.2190 0.6153
C -3.4333 -1.3444 -2.7818
H 0.8952 3.3248 3.5744
H -0.1169 -2.5406 -0.3656
H 0.7833 1.1743 4.6046
H 1.5946 1.2455 -1.4827
C -2.1327 0.5318 -1.8663
C 1.1302 1.0139 -0.5191
C 1.4447 2.0212 0.5099
C 0.3850 -2.2217 -1.2831
C 0.0465 -0.7565 -1.5429
C 1.2603 -0.4273 2.2921
C 0.0309 0.9919 3.8276
N 0.3216 0.0444 -0.3611
H 0.3529 -2.6851 -3.3809